Computed electron affinities of radicals (gas phase, 298.15 K, machine-learned potential, ±0.02 eV):

| radical | anion | electron affinity (eV) |
| --- | --- | --- |
| NC(=O)[CH]Cc1ccncc1N | NC(=O)[CH-]Cc1ccncc1N | 2.136 |
| [NH]c1cnccc1CCC(N)=O | [NH-]c1cnccc1CCC(N)=O | 2.357 |
| [NH]C(=O)CCc1ccncc1N | [NH-]C(=O)CCc1ccncc1N | 3.444 |